# Geometry and vibrations, computed (isolated molecules, Å, at the energy minimum)

## C=C/C=C/CO[C@@H](C=C)[S@](C)=O, C9H14O2S

Frequencies (harmonic, cm-1): 20, 51, 65, 81, 109, 133, 155, 163, 188, 205, 245, 257, 271, 303, 340, 367, 438, 474, 560, 610, 634, 682, 689, 791, 825, 924, 929, 941, 954, 957, 977, 984, 1008, 1033, 1034, 1040, 1043, 1106, 1140, 1187, 1198, 1235, 1271, 1282, 1313, 1316, 1327, 1328, 1360, 1434, 1453, 1454, 1458, 1466, 1510, 1656, 1688, 1716, 2987, 3010, 3021, 3049, 3147, 3154, 3156, 3157, 3157, 3164, 3176, 3184, 3245, 3253
Zero-point energy: 5.780 eV
Entropy at 298.15 K (vibrations below 60 cm^-1 counted as 60): 504.5 J/(mol K)
Rotational constants (GHz): 1.372, 0.375, 0.357

26
C9H14O2S
C 0.2347 -0.9483 -1.7148
C 0.3131 0.0975 -2.7688
H 2.1318 0.3688 -0.1283
H 0.8266 -0.2088 -3.6714
H -0.0975 2.0473 -3.4278
H -0.6947 1.6202 -1.7249
C -1.1319 0.3493 1.9728
C 2.7075 -0.1012 -0.9240
H -1.8961 -1.5914 2.2128
C -1.3678 -0.9021 1.5630
H -0.3083 -1.8243 -2.0885
H -2.0848 0.1614 3.9143
H -1.6469 2.4409 4.6589
C -0.1845 1.3247 -2.6300
H -0.7896 2.8076 3.0630
C -1.3181 2.1007 3.6886
H -1.8327 -1.8333 -0.2978
C -0.9554 -1.4625 0.2458
O 2.4691 -2.0924 -2.6621
O -0.3130 -0.4615 -0.5277
H 2.7517 0.5330 -1.8057
S 1.9193 -1.6514 -1.3556
H -0.2812 -2.3132 0.3975
H -0.6057 1.0327 1.3176
C -1.5532 0.8521 3.2694
H 3.7076 -0.3459 -0.5762

## C=C/C=C\CO[C@@H](C=C)[S@@](C)=O, C9H14O2S

Frequencies (harmonic, cm-1): 32, 54, 61, 86, 126, 152, 165, 185, 203, 222, 257, 282, 301, 338, 352, 380, 481, 486, 555, 606, 614, 690, 695, 786, 816, 913, 928, 935, 956, 958, 969, 985, 997, 1011, 1021, 1046, 1057, 1075, 1092, 1162, 1197, 1233, 1270, 1306, 1320, 1329, 1340, 1376, 1391, 1414, 1447, 1456, 1464, 1479, 1524, 1639, 1688, 1698, 3017, 3053, 3084, 3139, 3145, 3148, 3159, 3161, 3167, 3170, 3172, 3177, 3243, 3258
Zero-point energy: 5.808 eV
Entropy at 298.15 K (vibrations below 60 cm^-1 counted as 60): 494.5 J/(mol K)
Rotational constants (GHz): 1.111, 0.567, 0.458

26
C9H14O2S
H 2.5645 0.1353 -3.8519
C 0.2236 2.1416 2.3403
C -0.7920 0.5452 0.3767
H 1.5280 -1.3317 -4.2903
C 0.6463 -1.8423 -1.8044
C -2.9715 0.3463 1.5693
H 0.5590 1.1875 2.7390
H -2.5914 1.7471 0.0487
H 1.9361 -0.0912 -1.5153
H -3.9907 0.6677 1.7234
H -0.6604 0.3008 -0.6837
C 0.6945 -1.2982 0.6563
H 0.9008 2.9427 2.6234
O -0.3805 -0.4980 1.1972
C 1.5561 -0.7948 -2.2463
H -2.5919 -0.4681 2.1678
H 1.5492 -0.6615 0.4469
C 0.2494 -2.0723 -0.5415
H -0.4649 -2.8656 -0.3573
C 1.9025 -0.6554 -3.5326
C -2.2064 0.9331 0.6513
H 0.9494 -1.9737 1.4704
S 0.2720 2.0619 0.5522
H 0.2511 -2.4813 -2.5872
O 1.6579 1.6594 0.1844
H -0.7908 2.3654 2.6634

## CCNNc1nc(S(=O)(=O)c2nnon2)c(SC)o1, C7H10N6O4S2

Frequencies (harmonic, cm-1): 16, 23, 32, 40, 51, 59, 88, 114, 134, 142, 167, 175, 195, 204, 239, 261, 276, 314, 335, 345, 394, 396, 421, 498, 512, 554, 571, 606, 648, 653, 659, 692, 727, 736, 743, 811, 828, 859, 927, 942, 981, 999, 1001, 1037, 1048, 1062, 1078, 1134, 1170, 1186, 1194, 1198, 1244, 1292, 1310, 1326, 1364, 1397, 1421, 1422, 1438, 1475, 1489, 1495, 1500, 1504, 1519, 1532, 1548, 1564, 1680, 3022, 3047, 3064, 3089, 3127, 3132, 3160, 3170, 3476, 3607
Zero-point energy: 5.510 eV
Entropy at 298.15 K (vibrations below 60 cm^-1 counted as 60): 603.7 J/(mol K)
Rotational constants (GHz): 0.354, 0.253, 0.186

29
C7H10N6O4S2
C -2.7470 1.0138 -1.3807
H -2.2616 1.1517 -0.4100
H 5.1319 -0.3088 -0.8106
H -3.2002 2.1526 -3.1490
H 3.7971 -0.5106 -1.9622
N -0.1232 -0.4524 4.5993
C -2.6548 2.2737 -2.2149
H 3.7108 0.7480 -0.6987
C 1.6970 -1.1606 -0.0093
C -0.0918 -0.5856 -1.0856
S 0.5229 -1.9628 2.3549
N 0.3850 0.7355 2.7902
C 0.5802 -1.3720 0.7392
O 0.1002 1.5454 3.8363
N -0.7684 -0.0427 -2.1341
H -0.3764 -0.2297 -3.0421
N -0.5674 -1.0077 0.0354
N -0.2089 0.7478 4.9448
H -3.0718 3.1209 -1.6731
H -3.7893 0.7555 -1.1942
C 4.0541 -0.2535 -0.9403
H -1.6163 2.5020 -2.4488
C 0.2445 -0.4605 3.2687
O -0.6323 -2.7622 2.5609
N -2.1765 -0.1327 -2.0974
H -2.4137 -0.9828 -1.5953
S 3.3805 -1.4559 0.2279
O 1.2642 -0.6540 -1.2116
O 1.8310 -2.4122 2.7004

## C=CO[C@@H](/C=C\CC#N)c1ccc(F)cc1, C13H12FNO

Frequencies (harmonic, cm-1): 24, 45, 60, 68, 82, 116, 154, 174, 201, 233, 250, 283, 347, 376, 401, 422, 426, 461, 509, 549, 580, 609, 644, 651, 712, 721, 745, 822, 833, 843, 854, 879, 902, 939, 959, 969, 981, 983, 993, 999, 1034, 1036, 1080, 1115, 1178, 1220, 1234, 1245, 1258, 1268, 1301, 1324, 1338, 1349, 1354, 1382, 1417, 1446, 1460, 1468, 1554, 1646, 1659, 1675, 1696, 2295, 3033, 3052, 3116, 3172, 3177, 3189, 3191, 3194, 3208, 3217, 3218, 3271
Zero-point energy: 5.943 eV
Entropy at 298.15 K (vibrations below 60 cm^-1 counted as 60): 515.9 J/(mol K)
Rotational constants (GHz): 0.759, 0.368, 0.306

28
C13H12FNO
C 1.1876 2.9228 0.3596
O 1.7120 -1.3095 0.4973
C 0.9654 3.2883 -0.9581
H 0.1061 0.3211 -2.2899
H -2.3309 -0.7302 2.3138
H -2.0676 1.1361 0.1007
H -3.5532 0.3258 0.5797
C -2.5160 0.1596 0.2966
H 0.4195 2.7091 -2.9398
C -1.7744 -0.5547 1.4037
C 0.4236 -0.7930 0.1610
F 1.1291 4.5747 -1.3053
H 1.1426 -4.6119 0.3573
N -2.4506 -1.1999 -1.9423
C 0.4127 1.0491 -1.5507
C 0.5808 2.3797 -1.9244
C 0.6175 0.6490 -0.2340
H 1.1702 1.2876 1.7396
H -0.0772 -1.4667 2.1961
H -0.1523 -3.3256 0.0628
H 0.0416 -1.3391 -0.7068
H 1.4919 3.6694 1.0778
C 1.0063 1.5941 0.7157
C -0.5072 -0.9645 1.3385
H 2.8338 -2.9453 0.7775
C 1.8206 -2.6626 0.5312
C -2.5023 -0.5930 -0.9595
C 0.8706 -3.5703 0.3020

## CC(=O)N[C@@]12CCC[C@@H]1SCC2, C9H15NOS

Frequencies (harmonic, cm-1): 53, 64, 88, 116, 140, 179, 257, 285, 329, 348, 386, 396, 421, 468, 534, 570, 590, 638, 692, 714, 734, 780, 856, 893, 904, 930, 932, 979, 983, 998, 1017, 1043, 1059, 1060, 1100, 1110, 1130, 1180, 1195, 1203, 1245, 1266, 1279, 1296, 1305, 1311, 1337, 1358, 1361, 1371, 1405, 1477, 1482, 1484, 1490, 1494, 1497, 1510, 1544, 1738, 3034, 3046, 3051, 3054, 3057, 3059, 3100, 3106, 3112, 3121, 3124, 3128, 3133, 3155, 3642
Zero-point energy: 6.356 eV
Entropy at 298.15 K (vibrations below 60 cm^-1 counted as 60): 450.0 J/(mol K)
Rotational constants (GHz): 1.228, 0.673, 0.573

27
C9H15NOS
H 1.3746 2.8846 -2.1023
C -0.2736 1.8600 -1.1076
H 2.5666 -2.6142 -0.2111
C 1.8358 -1.8568 -0.4853
O -1.4797 1.7013 -1.0075
C -1.4054 -0.9596 1.8277
C -1.9050 -1.3202 0.4285
H 0.1936 3.9245 -1.2893
H 2.3692 -0.1790 0.8190
H -0.2405 3.1361 -2.8008
H -2.3041 -2.3309 0.3591
C 0.2581 -0.1243 0.2957
H 1.3868 -1.4408 1.5590
C -0.5236 0.2578 1.5643
H 2.1762 -1.3503 -1.3891
C -0.6860 -1.1081 -0.4743
N 0.6247 1.0234 -0.5266
H -2.6812 -0.6166 0.1263
H 1.6011 1.2234 -0.6491
H -0.9677 -0.6847 -1.4326
H 0.1508 0.5019 2.3859
C 1.5479 -0.8782 0.6400
C 0.3183 3.0165 -1.8770
S 0.2398 -2.6545 -0.7672
H -2.2136 -0.7525 2.5265
H -0.8143 -1.7822 2.2355
H -1.1490 1.1235 1.3524

## CC(=O)N[C@@]12CCC[C@H]1SCC2, C9H15NOS

Frequencies (harmonic, cm-1): 36, 76, 90, 120, 128, 149, 223, 233, 286, 351, 390, 443, 474, 493, 518, 583, 619, 628, 664, 708, 764, 797, 823, 874, 898, 905, 963, 972, 981, 1008, 1016, 1046, 1059, 1059, 1110, 1120, 1149, 1171, 1205, 1217, 1235, 1268, 1271, 1292, 1300, 1326, 1328, 1336, 1352, 1369, 1404, 1478, 1490, 1493, 1494, 1504, 1506, 1520, 1533, 1741, 3042, 3055, 3058, 3064, 3069, 3077, 3077, 3111, 3124, 3128, 3132, 3137, 3148, 3157, 3585
Zero-point energy: 6.358 eV
Entropy at 298.15 K (vibrations below 60 cm^-1 counted as 60): 451.8 J/(mol K)
Rotational constants (GHz): 1.084, 0.758, 0.604

27
C9H15NOS
H 1.1252 2.0217 0.2310
H 2.4495 0.7108 -1.2709
C 0.5713 1.6185 -0.6110
C 0.7855 -0.2179 1.8811
H -3.5470 -0.4921 0.0362
H -1.6993 0.9951 1.4278
S -1.7513 -1.5275 -1.2403
C 0.7488 -0.3128 -2.1892
H -2.3580 -1.2765 1.0783
H 0.6100 -1.7521 3.3405
C -0.6272 -0.1503 -1.5652
C -0.3532 0.4770 -0.2021
C 1.3595 -1.3930 2.6365
N 0.3874 -0.4876 0.6091
H -2.2393 1.4888 -0.1828
O 0.6863 0.8883 2.3862
H 0.7067 -0.3778 -3.2736
C -2.4839 -0.6374 0.2070
C 1.4806 0.9706 -1.6916
H 2.2181 -1.0526 3.2076
H 0.3163 -1.4545 0.3329
H -0.0298 2.4206 -1.0415
H 1.2430 -1.2114 -1.8223
C -1.7385 0.7011 0.3811
H 1.6523 -2.2130 1.9845
H -1.1750 0.6004 -2.1388
H 1.6620 1.6638 -2.5106